# Calculated geometry (isolated molecules, Å, at the energy minimum)

## C[S@@](=O)C[C@H](F)C(F)(F)F, C4H6F4OS

Rotational constants (GHz): 2.236, 0.595, 0.572

16
C4H6F4OS
C 0.980 2.543 -0.054
S -0.579 1.656 -0.037
O -1.072 1.611 -1.433
C 0.165 0.026 0.254
C -0.902 -1.027 0.081
F -1.804 -0.950 1.117
C -0.316 -2.429 0.092
F -1.269 -3.349 0.012
F 0.388 -2.662 1.201
F 0.502 -2.584 -0.954
H 0.748 3.583 -0.268
H 1.454 2.462 0.924
H 1.612 2.131 -0.838
H 0.584 -0.013 1.259
H 0.945 -0.108 -0.495
H -1.436 -0.888 -0.860

## C=CC[C@@H](N)COC, C6H13NO

Rotational constants (GHz): 4.380, 0.956, 0.912

21
C6H13NO
C -1.024 2.665 1.751
C -1.399 1.951 0.691
C -1.011 0.529 0.446
C -0.069 0.397 -0.762
N 1.215 1.068 -0.598
C 0.192 -1.056 -1.094
O 0.850 -1.656 0.002
C 1.201 -2.991 -0.274
H -1.317 3.698 1.871
H -0.420 2.224 2.533
H -2.005 2.426 -0.075
H -0.518 0.114 1.325
H -1.907 -0.068 0.255
H -0.565 0.836 -1.634
H 1.070 2.011 -0.262
H 1.743 0.580 0.116
H -0.753 -1.576 -1.293
H 0.823 -1.120 -1.987
H 1.878 -3.051 -1.131
H 0.314 -3.596 -0.486
H 1.701 -3.387 0.606

## Sc1ncsn1, C2H2N2S2

Rotational constants (GHz): 7.502, 1.663, 1.361

8
C2H2N2S2
S 0.411 -1.826 -1.382
C 0.133 -0.403 -0.407
N -0.415 -0.595 0.834
C -0.539 0.578 1.395
S 0.008 1.846 0.398
N 0.425 0.811 -0.816
H 0.923 -1.137 -2.406
H -0.946 0.726 2.384

## CCC(=O)N(C)CF, C5H10FNO

Rotational constants (GHz): 2.944, 1.472, 1.081

18
C5H10FNO
C 1.288 2.342 0.466
C 0.402 1.141 0.744
C 0.203 0.299 -0.502
O 0.707 0.592 -1.567
N -0.604 -0.820 -0.395
C -0.671 -1.692 -1.559
C -0.992 -1.347 0.852
F 0.008 -2.152 1.408
H 2.275 2.026 0.138
H 0.865 2.961 -0.321
H 1.395 2.945 1.366
H -0.575 1.464 1.109
H 0.835 0.514 1.525
H -1.506 -2.375 -1.431
H -0.821 -1.090 -2.449
H 0.247 -2.266 -1.682
H -1.863 -1.984 0.728
H -1.192 -0.559 1.569

## COC(=O)[C@@]12C[C@@H]1CC[C@@H]2COCS(=O)(=O)Nc1ccc(O)cc1, C16H21NO6S

Rotational constants (GHz): 0.431, 0.130, 0.127

45
C16H21NO6S
C -1.448 -2.753 2.105
O -2.149 -1.533 1.836
C -1.370 -0.487 1.551
O -0.158 -0.536 1.605
C -2.141 0.723 1.214
C -3.575 0.590 0.761
C -3.298 1.146 2.115
C -3.224 2.648 2.265
C -2.392 3.118 1.067
C -1.409 1.973 0.756
C -1.023 1.980 -0.711
O 0.213 1.292 -0.897
C 0.346 0.644 -2.120
S -0.090 -1.091 -1.944
O 0.184 -1.713 -3.198
O -1.386 -1.169 -1.339
N 0.953 -1.660 -0.818
C 2.355 -1.524 -1.045
C 3.100 -0.686 -0.222
C 4.473 -0.567 -0.408
C 5.095 -1.267 -1.435
O 6.435 -1.180 -1.676
C 4.349 -2.097 -2.266
C 2.984 -2.235 -2.064
H -0.750 -2.618 2.926
H -0.911 -3.071 1.214
H -2.214 -3.474 2.364
H -3.901 1.259 -0.023
H -3.960 -0.414 0.700
H -3.540 0.532 2.970
H -4.207 3.119 2.294
H -2.713 2.888 3.199
H -3.040 3.287 0.204
H -1.871 4.054 1.258
H -0.500 2.081 1.351
H -0.895 3.010 -1.060
H -1.812 1.504 -1.298
H 1.389 0.665 -2.437
H -0.289 1.048 -2.912
H 0.659 -1.325 0.101
H 2.602 -0.127 0.559
H 5.052 0.082 0.237
H 6.831 -0.594 -1.029
H 4.850 -2.637 -3.055
H 2.397 -2.884 -2.696